# Computed electron affinities of radicals (isolated molecules, 298.15 K, ±0.6 kcal/mol)

radical	anion	electron affinity (kcal/mol)
[CH2]C(=O)Oc1cccc(C=CCSC)c1	[CH2-]C(=O)Oc1cccc(C=CCSC)c1	54.0
[CH2]C(=O)C=C=CCC(=C)C	C=C(C)CC=C=CC([CH2-])=O	45.7